## (CsI)20 clusters by shape (from a machine-learned potential, ±0.017 eV), calculated

| shape | neighbours per atom | length × width × height (Å) | energy above the lowest of the shapes tried (eV) |
| --- | --- | --- | --- |
| stack of 5 rings of 8 atoms | 3.6 | 14.9 × 9.1 × 9.0 | 2.05 |
| block of 2 × 4 × 5 atoms | 4.1 | 15.1 × 11.3 × 3.8 | 0.00 |
| stack of 4 rings of 10 atoms | 3.5 | 12.1 × 11.6 × 11.3 | 2.66 |
| hollow cage | 3.0 | 16.7 × 15.1 × 9.5 | 4.31 |

Lowest (Å):
atom,x,y,z
Cs,0.159,0.329,0.416
I,0.068,0.188,4.074
Cs,0.113,0.222,7.804
I,0.082,0.193,11.533
Cs,0.176,0.332,15.189
I,0.064,3.983,0.268
Cs,0.065,3.964,4.037
I,0.045,3.955,7.805
Cs,0.076,3.969,11.573
I,0.056,3.987,15.344
Cs,0.090,7.726,0.277
I,0.055,7.735,4.021
Cs,0.050,7.742,7.793
I,0.061,7.741,11.563
Cs,0.060,7.734,15.305
I,0.112,11.412,0.374
Cs,0.069,11.480,4.064
I,0.080,11.501,7.802
Cs,0.085,11.487,11.539
I,0.119,11.421,15.229
I,3.755,0.297,0.363
Cs,3.817,0.211,4.054
I,3.814,0.215,7.794
Cs,3.833,0.217,11.535
I,3.772,0.296,15.225
Cs,3.807,3.982,0.286
I,3.846,3.957,4.028
Cs,3.830,3.973,7.800
I,3.857,3.962,11.572
Cs,3.800,3.982,15.317
I,3.833,7.729,0.258
Cs,3.836,7.731,4.030
I,3.833,7.759,7.798
Cs,3.841,7.736,11.567
I,3.802,7.724,15.338
Cs,3.709,11.384,0.412
I,3.819,11.506,4.069
Cs,3.782,11.491,7.799
I,3.836,11.511,11.532
Cs,3.716,11.376,15.189


## (LiCl)24 clusters by shape (±0.4 kcal/mol)

shape,neighbours per atom,length × width × height (Å),energy above the lowest of the shapes tried (kcal/mol)
block of 2 × 4 × 6 atoms,4.2,12.2 × 7.6 × 2.7,4.3
block of 3 × 4 × 4 atoms,4.3,7.6 × 7.6 × 5.2,0.0
stack of 8 rings of 6 atoms,3.8,16.8 × 5.1 × 4.5,20.7
stack of 4 rings of 12 atoms,3.5,9.3 × 9.2 × 7.4,63.4
stack of 6 rings of 8 atoms,3.7,12.2 × 6.1 × 6.0,36.9

Lowest (Å):
Li (0.12, 0.13, 0.13); Cl (-0.19, -0.25, 2.34); Li (0.01, -0.04, 4.83); Cl (-0.04, -0.16, 7.17); Cl (-0.20, 2.34, -0.24); Li (-0.10, 2.25, 2.25); Cl (-0.27, 2.31, 4.71); Li (0.00, 2.19, 7.06); Li (-0.00, 4.83, -0.02); Cl (-0.27, 4.70, 2.33); Li (-0.10, 4.77, 4.78); Cl (-0.20, 4.68, 7.28); Cl (-0.05, 7.17, -0.14); Li (-0.00, 7.05, 2.20); Cl (-0.20, 7.27, 4.69); Li (0.12, 6.89, 6.90); Cl (2.35, -0.24, -0.24); Li (2.35, -0.16, 2.28); Cl (2.36, -0.28, 4.68); Li (2.36, -0.06, 7.08); Li (2.35, 2.28, -0.16); Cl (2.35, 2.28, 2.29); Li (2.36, 2.25, 4.77); Cl (2.35, 2.35, 7.31); Cl (2.35, 4.67, -0.28); Li (2.35, 4.78, 2.26); Cl (2.35, 4.74, 4.75); Li (2.35, 4.74, 7.19); Li (2.34, 7.08, -0.06); Cl (2.35, 7.30, 2.35); Li (2.35, 7.18, 4.75); Cl (2.35, 7.26, 7.27); Li (4.59, 0.13, 0.13); Cl (4.90, -0.24, 2.34); Li (4.71, -0.03, 4.83); Cl (4.75, -0.15, 7.17); Cl (4.90, 2.34, -0.25); Li (4.81, 2.25, 2.25); Cl (4.97, 2.32, 4.70); Li (4.70, 2.19, 7.06); Li (4.70, 4.83, -0.03); Cl (4.97, 4.71, 2.32); Li (4.81, 4.77, 4.78); Cl (4.90, 4.68, 7.27); Cl (4.74, 7.18, -0.15); Li (4.70, 7.06, 2.20); Cl (4.90, 7.27, 4.69); Li (4.58, 6.89, 6.90)


## (LiI)20 clusters by shape (from a machine-learned potential, ±1.7 kJ/mol)

| shape | neighbours per atom | length × width × height (Å) | energy above the lowest of the shapes tried (kJ/mol) |
| --- | --- | --- | --- |
| block of 2 × 4 × 5 atoms | 4.1 | 11.5 × 9.0 × 3.4 | 0 |
| hollow cage | 3.0 | 12.0 × 11.2 × 6.9 | 75 |
| stack of 4 rings of 10 atoms | 3.5 | 9.5 × 9.0 × 8.9 | 202 |
| stack of 5 rings of 8 atoms | 3.6 | 11.5 × 7.1 × 7.1 | 146 |

Lowest (Å):
40
Li20I20
Li      0.346      0.165      0.110
I      -0.287     -0.349      2.671
Li      0.268     -0.053      5.432
I      -0.303     -0.355      8.190
Li      0.319      0.150     10.753
I      -0.291      2.753     -0.310
Li      0.095      2.572      2.584
I      -0.322      2.639      5.434
Li      0.080      2.565      8.287
I      -0.319      2.737     11.180
Li      0.247      5.581     -0.041
I      -0.246      5.474      2.695
Li      0.220      5.660      5.440
I      -0.259      5.467      8.182
Li      0.221      5.566     10.920
I      -0.202      8.319     -0.173
Li      0.223      8.234      2.597
I      -0.249      8.544      5.442
Li      0.211      8.228      8.289
I      -0.225      8.304     11.058
I       2.937     -0.144     -0.181
Li      2.506     -0.069      2.589
I       2.969     -0.384      5.438
Li      2.490     -0.077      8.285
I       2.908     -0.162     11.057
Li      2.485      2.593     -0.042
I       2.972      2.692      2.696
Li      2.496      2.500      5.441
I       2.958      2.683      8.187
Li      2.458      2.577     10.924
I       3.023      5.420     -0.305
Li      2.632      5.591      2.592
I       3.038      5.517      5.446
Li      2.618      5.583      8.298
I       2.997      5.403     11.196
Li      2.388      8.006      0.124
I       3.017      8.509      2.687
Li      2.451      8.209      5.448
I       3.005      8.500      8.211
Li      2.366      7.990     10.770


## (MgO)8 clusters by shape (±0.4 kcal/mol)

{"shape": "block of 2 × 2 × 4 atoms", "neighbours per atom": "3.5", "length × width × height (Å)": "5.8 × 2.2 × 2.2", "energy above the lowest (kcal/mol)": "1.9"}
{"shape": "stack of 2 rings of 8 atoms", "neighbours per atom": "3.0", "length × width × height (Å)": "4.6 × 4.6 × 2.1", "energy above the lowest (kcal/mol)": "10.0"}
{"shape": "hollow cage", "neighbours per atom": "3.0", "length × width × height (Å)": "5.1 × 3.5 × 3.5", "energy above the lowest (kcal/mol)": "0.0"}

Lowest (Å):
O 0.104 -1.399 2.550
Mg -1.278 -0.021 2.451
Mg 1.309 0.054 2.437
O -0.071 1.433 2.535
Mg -0.443 -1.874 0.788
O -1.955 -0.620 0.781
O 1.968 0.631 0.752
O 0.626 -1.967 -0.752
Mg 1.881 -0.456 -0.777
Mg 0.457 1.887 0.761
Mg -1.885 0.450 -0.761
O -0.629 1.961 -0.768
Mg 0.025 -1.306 -2.429
O -1.428 -0.100 -2.527
O 1.404 0.074 -2.544
Mg -0.048 1.281 -2.443


## (NaI)5 clusters by shape (machine-learned potential, ±0.4 kcal/mol)

| shape | neighbours per atom | length × width × height (Å) | energy above the lowest (kcal/mol) |
| --- | --- | --- | --- |
| irregular | 3.0 | 5.3 × 5.2 × 3.8 | 0.0 |
| flat sheet | 2.6 | 11.7 × 3.7 × 0.0 | 14.2 |
| flat ring | 2.0 | 9.1 × 9.1 × 0.1 | 26.3 |

Lowest (Å):
atom,x,y,z
I,-3.469,0.319,-2.794
I,0.236,-1.816,0.547
Na,-2.242,2.498,-1.360
Na,-0.271,0.628,2.276
I,-1.747,3.166,1.508
Na,2.442,0.082,-0.084
Na,-0.919,-0.768,-2.004
Na,1.057,3.563,0.582
I,2.588,1.752,2.360
I,0.870,1.902,-1.984


## (RbCl)15 clusters by shape (±1.7 kJ/mol)

shape,neighbours per atom,length × width × height (Å),energy above the lowest of the shapes tried (kJ/mol)
block of 2 × 3 × 5 atoms,3.9,12.8 × 6.4 × 3.3,0
stack of 5 rings of 6 atoms,3.6,12.7 × 6.4 × 5.5,72
stack of 3 rings of 10 atoms,3.3,10.4 × 9.8 × 6.3,187

Lowest (Å):
Rb 0.116 0.173 0.279
Cl 0.035 0.069 3.387
Rb 0.062 0.093 6.560
Cl 0.034 0.072 9.732
Rb 0.119 0.175 12.840
Cl 0.017 3.285 0.149
Rb 0.018 3.285 3.371
Cl 0.030 3.288 6.562
Rb 0.030 3.287 9.753
Cl 0.028 3.288 12.975
Rb 0.113 6.396 0.282
Cl 0.034 6.500 3.390
Rb 0.075 6.484 6.563
Cl 0.054 6.501 9.736
Rb 0.138 6.400 12.843
Cl 3.159 0.149 0.254
Rb 3.247 0.084 3.382
Cl 3.218 0.077 6.556
Rb 3.247 0.079 9.730
Cl 3.161 0.145 12.856
Rb 3.265 3.284 0.151
Cl 3.246 3.284 3.353
Rb 3.297 3.284 6.555
Cl 3.257 3.280 9.759
Rb 3.276 3.280 12.961
Cl 3.155 6.420 0.254
Rb 3.246 6.485 3.381
Cl 3.231 6.491 6.556
Rb 3.267 6.480 9.731
Cl 3.181 6.416 12.858